Calculated positions (Å) and forces (meV/Å, ±9), distorted molecules. Atoms in the order of the SMILES, hydrogens last

CC#C/C=C\C=C/OC:

Energy above the relaxed shape: 2672 meV

atom x y z Fx Fy Fz
C1 -3.469 -0.894 -2.381 -7292 15 -666
C2 -2.173 -1.084 -2.051 -4014 587 -1528
C3 -1.129 -1.211 -1.594 4705 -354 1192
C4 0.202 -1.242 -1.448 7590 -782 3029
C5 0.927 -0.671 -0.335 1407 -1961 -3192
C6 0.332 0.302 0.480 -2786 -1567 -1082
C7 0.932 0.810 1.522 60 3468 2020
O8 2.307 0.642 1.730 -1540 813 -114
C9 2.840 1.531 2.729 -5968 -1020 876
H10 -4.133 -0.285 -1.648 1544 -559 -1079
H11 -3.775 -0.589 -3.397 958 652 251
H12 -4.088 -1.832 -2.414 842 106 474
H13 0.952 -1.892 -2.057 -2079 907 662
H14 2.093 -0.915 -0.153 -2982 599 -778
H15 -0.781 0.431 0.275 1619 268 653
H16 0.246 1.626 2.056 2354 -1664 -318
H17 3.725 1.162 2.958 4207 -1252 903
H18 2.135 1.329 3.618 1274 849 -810
H19 2.807 2.557 2.468 100 893 -494

FCc1cccc(Cc2cccs2)c1:

Energy above the relaxed shape: 10628 meV

atom x y z Fx Fy Fz
F1 -2.352 -1.415 2.394 -1785 -5799 -935
C2 -2.213 -0.195 2.571 3405 8870 1797
C3 -1.848 0.635 1.138 968 -3270 3190
C4 -2.209 1.982 1.118 1818 -1414 -1592
C5 -1.640 2.694 0.062 -116 -4068 -1350
C6 -1.042 2.022 -1.019 4300 -1592 -1276
C7 -0.484 0.661 -0.904 -3489 2 5644
C8 0.433 -0.081 -1.703 -16605 11837 -13683
C9 1.336 -0.716 -1.286 17288 -14912 5602
C10 1.652 -2.296 -1.521 13360 17431 11890
C11 2.901 -2.446 -0.750 1164 -3931 -2546
C12 3.671 -1.351 -0.306 62 -1232 1867
S13 2.710 0.055 -0.535 -189 -232 293
C14 -0.905 -0.126 0.273 -2735 5937 323
H15 -3.013 0.450 3.153 660 -1838 -1318
H16 -1.263 -0.094 3.384 -1926 227 -2254
H17 -2.783 2.444 1.875 -523 250 625
H18 -1.967 3.578 -0.224 -1140 4518 -428
H19 -0.471 2.555 -1.922 -1859 -610 1987
H20 0.473 0.734 -2.644 1611 -1014 1490
H21 -0.256 -0.598 -2.475 662 -534 1417
H22 1.107 -2.801 -1.915 -11209 -10942 -8107
H23 3.433 -3.550 -0.862 -1342 2877 822
H24 4.620 -1.406 0.509 -2860 277 -2760
H25 -0.550 -0.999 0.768 481 -838 -700